Conformers of CCn1nnc2c1[C@]1(S)SCN(C(F)F)[C@H]1[C@H](C)[C@H]2Cl, computed (gas phase, atoms numbered as in the SMILES, hydrogens last, machine-learned potential, ±0.4 kJ/mol)

conformer,shape,energy above the lowest (kJ/mol)
1,C1-C2-N3-N4 89°; C7-C8-S9-H26 35°; C11-N12-C13-F14 -88°,0.00
2,C1-C2-N3-N4 -80°; C7-C8-S9-H26 -161°; C11-N12-C13-F14 -84°,1.22
3,C1-C2-N3-N4 90°; C7-C8-S9-H26 44°; C11-N12-C13-F14 172°,5.56
4,C1-C2-N3-N4 82°; C7-C8-S9-H26 44°; C11-N12-C13-F14 171°,5.63